**Enthalpies of homolysis (computed, gas phase, 298.15 K, ±0.5 kcal/mol)**

**CS(=O)(=O)c1ccc2nc(C#N)[nH]c2c1**

bond: radicals formed, enthalpy of homolysis (kcal/mol)
C-S: [CH3] + N#Cc1nc2ccc([S](=O)=O)cc2[nH]1, 72.2
C-S: C[S](=O)=O + N#Cc1nc2cc[c]cc2[nH]1, 83.0
N-H: CS(=O)(=O)c1ccc2c(c1)[N]C(C#N)=N2 + [H], 102.7
C-H: [CH2]S(=O)(=O)c1ccc2nc(C#N)[nH]c2c1 + [H], 104.3
C-H: CS(=O)(=O)c1[c]cc2nc(C#N)[nH]c2c1 + [H], 114.9
C-H: CS(=O)(=O)c1c[c]c2nc(C#N)[nH]c2c1 + [H], 115.6
C-H: CS(=O)(=O)c1[c]c2[nH]c(C#N)nc2cc1 + [H], 116.0
C-C: CS(=O)(=O)c1ccc2n[c][nH]c2c1 + [C]#N, 131.7

**N#CCCO[SiH3]**

C-C: [CH2]C#N + [CH2]O[SiH3], 80.6
Si-H: N#CCCO[SiH2] + [H], 93.2
C-H: N#C[CH]CO[SiH3] + [H], 94.5
C-H: N#CC[CH]O[SiH3] + [H], 96.6
C-O: [CH2]CC#N + [O][SiH3], 96.9
O-Si: N#CCC[O] + [SiH3], 112.6
C-C: [C]#N + [CH2]CO[SiH3], 121.1